Computed bond lengths and angles of CC(=O)OCC(=S)OCC(C)C (isolated molecules, atoms numbered as in the SMILES, hydrogens last)

bond,length (Å)
C1-C2,1.495
C2=O3,1.201
C2-O4,1.356
O4-C5,1.411
C5-C6,1.513
C6=S7,1.623
C6-O8,1.327
O8-C9,1.438
C9-C10,1.513
C10-C11,1.523
C10-C12,1.524
C1-H13,1.084
C1-H14,1.089
C1-H15,1.087
C5-H16,1.088
C5-H17,1.089
C9-H18,1.090
C9-H19,1.092
C10-H20,1.093
C11-H21,1.088
C11-H22,1.089
C11-H23,1.092
C12-H24,1.089
C12-H25,1.090
C12-H26,1.091

angle,value (degrees)
C1-C2-O3,126.2
C1-C2-O4,110.7
O3-C2-O4,123.2
C2-O4-C5,114.8
O4-C5-C6,113.0
C5-C6-S7,125.7
C5-C6-O8,107.5
S7-C6-O8,126.8
C6-O8-C9,118.3
O8-C9-C10,107.9
C9-C10-C11,111.3
C9-C10-C12,108.8
C11-C10-C12,111.2